Bond dissociation enthalpy by substituent (computed, isolated molecules, 298.15 K, machine-learned potential, ±0.03 eV):

substituent: molecule, product, bond dissociation enthalpy (eV)
- aminomethyl: CC(C)(C)C(N)C(=O)NCCN, CC(C)(C)[CH]N + NCCN[C]=O, 3.513
- isopropenyl: C=C(C)CNC(=O)C(N)C(C)(C)C, C=C(C)CN[C]=O + CC(C)(C)[CH]N, 3.529
- allyl: C=CCCNC(=O)C(N)C(C)(C)C, C=CCCN[C]=O + CC(C)(C)[CH]N, 3.536
- methoxy: COCNC(=O)C(N)C(C)(C)C, COCN[C]=O + CC(C)(C)[CH]N, 3.542
- H: CNC(=O)C(N)C(C)(C)C, CN[C]=O + CC(C)(C)[CH]N, 3.545
- acetyl: CC(=O)CNC(=O)C(N)C(C)(C)C, CC(=O)CN[C]=O + CC(C)(C)[CH]N, 3.546
- amino: CC(C)(C)C(N)C(=O)NCN, CC(C)(C)[CH]N + NCN[C]=O, 3.550
- tert-butyl: CC(C)(C)CNC(=O)C(N)C(C)(C)C, CC(C)(C)CN[C]=O + CC(C)(C)[CH]N, 3.557
- methylthio: CSCNC(=O)C(N)C(C)(C)C, CSCN[C]=O + CC(C)(C)[CH]N, 3.564
- isopropyl: CC(C)CNC(=O)C(N)C(C)(C)C, CC(C)CN[C]=O + CC(C)(C)[CH]N, 3.567
- formyl: CC(C)(C)C(N)C(=O)NCC=O, CC(C)(C)[CH]N + O=[C]NCC=O, 3.569
- benzyl: CC(C)(C)C(N)C(=O)NCCc1ccccc1, CC(C)(C)[CH]N + O=[C]NCCc1ccccc1, 3.588
- 4-fluorophenyl: CC(C)(C)C(N)C(=O)NCc1ccc(F)cc1, CC(C)(C)[CH]N + O=[C]NCc1ccc(F)cc1, 3.605
- hydroxymethyl: CC(C)(C)C(N)C(=O)NCCO, CC(C)(C)[CH]N + O=[C]NCCO, 3.608
- hydroxy: CC(C)(C)C(N)C(=O)NCO, CC(C)(C)[CH]N + O=[C]NCO, 3.613
- carbamoyl: CC(C)(C)C(N)C(=O)NCC(N)=O, CC(C)(C)[CH]N + NC(=O)CN[C]=O, 3.630
- trifluoromethyl: CC(C)(C)C(N)C(=O)NCC(F)(F)F, CC(C)(C)[CH]N + O=[C]NCC(F)(F)F, 3.637
- chloro: CC(C)(C)C(N)C(=O)NCCl, CC(C)(C)[CH]N + O=[C]NCCl, 3.640
- cyano: CC(C)(C)C(N)C(=O)NCC#N, CC(C)(C)[CH]N + N#CCN[C]=O, 3.653
- methylsulfonyl: CC(C)(C)C(N)C(=O)NCS(C)(=O)=O, CC(C)(C)[CH]N + CS(=O)(=O)CN[C]=O, 3.659

- dimethylamino: C=CC(OC(=O)CN(C)C)Oc1ccccc1, C=CC(O[C]=O)Oc1ccccc1 + [CH2]N(C)C, 3.622
- nitro: C=CC(OC(=O)C[N+](=O)[O-])Oc1ccccc1, C=CC(O[C]=O)Oc1ccccc1 + [CH2][N+](=O)[O-], 3.813
- carbamoyl: C=CC(OC(=O)CC(N)=O)Oc1ccccc1, C=CC(O[C]=O)Oc1ccccc1 + [CH2]C(N)=O, 3.921
- dihydroxyboryl: C=CC(OC(=O)CB(O)O)Oc1ccccc1, C=CC(O[C]=O)Oc1ccccc1 + [CH2]B(O)O, 4.020
- H: C=CC(OC(C)=O)Oc1ccccc1, C=CC(O[C]=O)Oc1ccccc1 + [CH3], 4.094
- tert-butyl: C=CC(OC(=O)CC(C)(C)C)Oc1ccccc1, C=CC(O[C]=O)Oc1ccccc1 + [CH2]C(C)(C)C, 4.109
- aminomethyl: C=CC(OC(=O)CCN)Oc1ccccc1, C=CC(O[C]=O)Oc1ccccc1 + [CH2]CN, 4.117